Isomers (calculated, gas phase, 298.15 K):

**C6H8BrNO (±1.7 kJ/mol)**

isomer	ΔH relative to the lowest isomer listed (kJ/mol)
N#CCC[C@@H](Br)CC=O	0.0
N#C[C@@H]1CCC[C@@H](Br)O1	3.2
NC(=O)/C=C/[C@@H]1C[C@H]1Br	45.3

**C15H22N4O2 (±1.3 kJ/mol)**

isomer	ΔH relative to the lowest isomer listed (kJ/mol)
NC(=O)[C@@H]1CCC[C@@]2(N)[C@@H]1O[C@@H]2CCCc1cnccn1	0.0
NC(=O)[C@@H]1CCC[C@@]2(N)[C@@H](CCCc3cnccn3)O[C@@H]12	5.9
NC(=O)[C@@H]1CCC[C@@]2(N)[C@H](CCCc3cnccn3)O[C@@H]12	9.5
NC(=O)[C@@H]1CCC[C@@]2(N)[C@H](CCCc3cnccn3)O[C@H]12	51.2

**C10H8N2O2 (±1 kJ/mol)**

isomer	ΔH relative to the lowest isomer listed (kJ/mol)
N#CC/C=C/c1ccc([N+](=O)[O-])cc1	0.0
N#CC/C=C\c1ccc([N+](=O)[O-])cc1	10.0

**C9H10N2O2 (±2 kJ/mol)**

isomer	ΔH relative to the lowest isomer listed (kJ/mol)
CC(=O)Nc1ccccc1C(N)=O	0.0
CC(=O)Nc1cccc(C(N)=O)c1	12.9
CC(=O)Nc1ccc(C(N)=O)cc1	13.3
CC(=O)c1cc(N)cc(C(N)=O)c1	41.5
OCc1ccc2nc(CO)[nH]c2c1	120.0
COc1nc2ccc(CO)cc2[nH]1	131.7
COc1ccc2nc(CO)[nH]c2c1	149.3
CCc1cc(C#N)c(NC(C)=O)o1	153.4
COc1ccc2nc(OC)[nH]c2c1	163.3
OCCc1cc(-c2ccco2)n[nH]1	235.1
C#Cc1oc(NC(C)=O)cc1CN	313.7
O=[N+]([O-])Nc1ccc(C2CC2)cc1	515.9

**C16H23N (±1.1 kJ/mol)**

isomer	ΔH relative to the lowest isomer listed (kJ/mol)
C=C[C@@H](C[C@H](C=C)N(C)C)c1ccc(C)cc1	0.0
C=C[C@H](C[C@H](C=C)N(C)C)c1ccc(C)cc1	2.8

**C7H10N2O4 (±1 kJ/mol)**

isomer	ΔH relative to the lowest isomer listed (kJ/mol)
C=C[C@@H](N/C=C\[N+](=O)[O-])C(=O)OC	0.0
C=C[C@@H](N/C=C/[N+](=O)[O-])C(=O)OC	4.5